Conformers of N#CC[C@@H]1CCCO1, computed (isolated molecules, atoms numbered as in the SMILES, hydrogens last, ±0.004 eV)

{"conformer": "1", "shape": "C2-C3-C4-C5 50°", "delta_e_ev": 0.000}
{"conformer": "2", "shape": "C2-C3-C4-C5 57°", "delta_e_ev": 0.003}
{"conformer": "3", "shape": "C2-C3-C4-C5 -68°", "delta_e_ev": 0.013}
{"conformer": "4", "shape": "C2-C3-C4-C5 -65°", "delta_e_ev": 0.015}
{"conformer": "5", "shape": "C2-C3-C4-C5 -178°", "delta_e_ev": 0.070}

17
N#CC[C@@H]1CCCO1 conformer 1, 0.000 eV
N 2.4614 0.9307 1.3800
C 1.7709 1.2380 0.5054
C 0.8533 1.6114 -0.5700
C -0.2694 0.5907 -0.7372
C -1.0034 0.2241 0.5639
C -0.4899 -1.1826 0.8749
C -0.2249 -1.7177 -0.5198
O 0.3082 -0.6087 -1.2381
H 0.4360 2.5933 -0.3457
H 1.4122 1.6839 -1.5016
H -0.9652 0.9907 -1.4791
H -0.8015 0.9348 1.3633
H -2.0781 0.2064 0.3899
H -1.2095 -1.7818 1.4281
H 0.4401 -1.1361 1.4380
H 0.5110 -2.5163 -0.5590
H -1.1509 -2.0608 -0.9929

17
N#CC[C@@H]1CCCO1 conformer 2, 0.003 eV
N -1.9165 -0.1776 -2.3841
C -1.3257 -0.8702 -1.6716
C -0.5799 -1.7061 -0.7317
C 0.2807 -0.8597 0.2044
C -0.4911 0.1842 1.0137
C 0.4811 1.3602 1.0448
C 1.1064 1.2523 -0.3339
O 1.2485 -0.1516 -0.5636
H -1.2864 -2.3048 -0.1558
H 0.0577 -2.3839 -1.2968
H 0.8143 -1.5458 0.8669
H -1.4024 0.4719 0.4877
H -0.7642 -0.1847 1.9997
H -0.0101 2.3157 1.2140
H 1.2398 1.2137 1.8134
H 2.0940 1.7000 -0.4111
H 0.4538 1.6866 -1.0958

17
N#CC[C@@H]1CCCO1 conformer 3, 0.013 eV
N -1.5618 3.3130 0.6631
C -1.5593 2.2277 0.2648
C -1.5141 0.8474 -0.2126
C -0.5526 -0.0041 0.6179
C 0.9175 0.3811 0.4326
C 1.3824 -0.5992 -0.6414
C 0.5908 -1.8360 -0.2615
O -0.6836 -1.3465 0.1569
H -1.2030 0.8411 -1.2573
H -2.5121 0.4161 -0.1597
H -0.8529 0.0443 1.6658
H 1.4659 0.2074 1.3575
H 1.0385 1.4280 0.1611
H 1.0904 -0.2576 -1.6347
H 2.4574 -0.7627 -0.6349
H 1.0716 -2.3695 0.5639
H 0.4247 -2.5304 -1.0814

17
N#CC[C@@H]1CCCO1 conformer 4, 0.015 eV
N -3.5956 -0.8543 0.6907
C -2.4656 -1.0506 0.8363
C -1.0272 -1.2564 0.9960
C -0.2473 -0.0045 0.6185
C -0.3340 0.3982 -0.8446
C 0.9787 1.1546 -1.0172
C 1.9302 0.3280 -0.1599
O 1.1270 -0.2754 0.8630
H -0.8164 -1.5234 2.0304
H -0.7103 -2.0851 0.3631
H -0.5755 0.8255 1.2541
H -0.3475 -0.4954 -1.4725
H -1.2185 0.9911 -1.0643
H 1.3063 1.2250 -2.0515
H 0.8846 2.1641 -0.6168
H 2.7073 0.9247 0.3147
H 2.4038 -0.4661 -0.7403